# Bond dissociation enthalpies of NC(=O)CSC[N+](=O)[O-], computed (isolated molecules, 298.15 K, ±0.02 eV)

bond: radicals formed; bond dissociation enthalpy (eV)
N-H: [NH]C(=O)CSC[N+](=O)[O-] + [H]; 4.934
C-N: [NH2] + O=[C]CSC[N+](=O)[O-]; 4.309
C-H: NC(=O)[CH]SC[N+](=O)[O-] + [H]; 3.996
C-H: NC(=O)CS[CH][N+](=O)[O-] + [H]; 3.910
C-C: N[C]=O + [CH2]SC[N+](=O)[O-]; 3.549
C-S: [CH2]C(N)=O + O=[N+]([O-])C[S]; 3.156
C-S: NC(=O)C[S] + [CH2][N+](=O)[O-]; 3.135
C-N: [CH2]SCC(N)=O + O=[N+][O-]; 2.259